**Enthalpies of isomers of C7H9N7O, computed (isolated molecules, 298.15 K, ±1 kJ/mol)**

isomer: enthalpy above the lowest of these (kJ/mol)
C(/CNNc1ccon1)=N/c1nnc[nH]1: 9.2
C(/CNNc1ccon1)=N\c1nnc[nH]1: 0.0